# Isomers, computed (gas phase, 298.15 K)

## C10H9N3O (±0.2 kcal/mol)

isomer	relative enthalpy (kcal/mol)
Cc1ccc2nncc(/C=N/O)c2c1	0.0
Cc1ccc2nncc(/C=N\O)c2c1	2.9

## C15H18N2O2 (±0.3 kcal/mol)

isomer	relative enthalpy (kcal/mol)
COc1ccccc1C(=O)N[C@H]1CCC[C@@H](C#N)C1	0.0
COc1ccccc1C(=O)N[C@H]1CCC[C@H](C#N)C1	1.1

## C14H18N2 (±0.7 kcal/mol)

isomer	relative enthalpy (kcal/mol)
CC(C)(C)c1c[nH]c(Cc2ccccc2)n1	0.0
CC(C)(C)c1nc(Cc2ccccc2)c[nH]1	0.8
CC(C)(C)c1ccc2ccc(CN)nc2c1	1.0
CC(C)c1ccc([C@H](C)c2ncc[nH]2)cc1	3.3
CC(C)c1ccc2ccc(N(C)C)nc2c1	5.6
CC(C)(C)c1cc(Cc2ccccc2)n[nH]1	13.8
CCc1cccc2ncnc(C(C)(C)C)c12	14.3
C(=N\[C@H]1CC[C@H]2NCC[C@H]21)/c1ccccc1	22.9
C(=C\[C@@]12CCN[C@@H]1NCC2)/c1ccccc1	28.8
C=Cc1ccccc1/C=N/[C@H]1CCCCN1	34.5
C(=C\[C@@H]1CCNN1)/[C@H]1CCc2ccccc21	46.5
C(=N\[C@H]1Cc2ccccc21)/[C@@H]1CCCCN1	50.2

## C10H9N (±0.5 kcal/mol)

isomer	relative enthalpy (kcal/mol)
Cc1ccc2cccnc2c1	0.0
c1ccc(-c2ccc[nH]2)cc1	7.9
C=Cc1cc2ccccc2[nH]1	12.3
C=C(C)c1cccc(C#N)c1	20.0
N#C/C=C/Cc1ccccc1	23.1
C=Cc1ncccc1C#CC	54.3
C#Cc1ccc(C2CC2)cn1	68.8
C#CC[C@@H]1C=C[C@H](C#N)C=C1	74.2